Interaction energies (calculated, isolated molecules, molecules kept rigid in the shapes that they have in contact, zero with the same shapes far apart, ±0.1 kcal/mol)

hydrogen bromide, Br and fluoroform, FC(F)F, Br···C

distance (Å)	interaction energy (kcal/mol)
3.40	-0.6
3.60	-1.7
3.80	-1.9
4.00	-1.8
4.20	-1.5
4.50	-1.1
4.80	-0.8
5.30	-0.5
5.80	-0.3
6.80	-0.1
7.80	-0.1
9.80	0.0

ClC1=NNCC1 and acetic acid, CC(=O)O, N···H

distance (Å)	interaction energy (kcal/mol)
1.43	-4.6
1.63	-12.0
1.83	-13.6
2.03	-12.7
2.23	-10.9
2.53	-8.2
2.83	-6.0
3.33	-3.5
3.83	-2.2
4.83	-0.9
5.83	-0.4
7.83	-0.2

BrC1CCCC1 and ethylene, C=C, Br···C

distance (Å)	interaction energy (kcal/mol)
3.55	-1.1
3.75	-2.0
3.95	-2.2
4.15	-2.1
4.35	-1.8
4.65	-1.4
4.95	-1.1
5.45	-0.7
5.95	-0.4
6.95	-0.2
7.95	-0.1
9.95	0.0

O=[N+]([O-])/C=N/O and ethylene oxide, C1CO1, H···O

distance (Å)	interaction energy (kcal/mol)
1.33	-2.4
1.53	-10.4
1.73	-12.1
1.93	-11.2
2.13	-9.6
2.43	-7.1
2.73	-5.2
3.23	-3.1
3.73	-2.0
4.73	-0.9
5.73	-0.5
7.73	-0.2

C[C@@H](Br)C(=O)O and hydrogen fluoride, F, O···H

distance (Å)	interaction energy (kcal/mol)
1.26	-0.9
1.46	-10.3
1.66	-12.2
1.86	-11.3
2.06	-9.4
2.36	-6.5
2.66	-4.2
3.16	-1.9
3.66	-0.8
4.66	-0.1
5.66	0.0
7.66	0.0

CC(=O)/C=C/O and ethane, CC, C···C

distance (Å)	interaction energy (kcal/mol)
3.08	-0.9
3.28	-2.0
3.48	-2.3
3.68	-2.1
3.88	-1.9
4.18	-1.4
4.48	-1.0
4.98	-0.6
5.48	-0.3
6.48	-0.1
7.48	-0.1
9.48	0.0